Calculated acidities of CSC1CC(O)CO1 (gas phase, 298.15 K, ±1.9 kJ/mol)

ion formed: atom; deprotonation enthalpy (kJ/mol)
CSC1CC([O-])CO1: O; 1539